Calculated positions (Å), molecules relaxed and distorted. Atoms in the order of the SMILES, hydrogens last

**CO/C=C/C=C\C=C\CCl**

23.5 kcal/mol higher:
| atom | x (Å) | y (Å) | z (Å) |
| --- | --- | --- | --- |
| C1 | 0.750 | -2.708 | -2.418 |
| O2 | 0.018 | -3.485 | -1.487 |
| C3 | -0.455 | -2.827 | -0.411 |
| C4 | -0.314 | -1.523 | -0.116 |
| C5 | -0.899 | -0.983 | 1.093 |
| C6 | -0.843 | 0.299 | 1.512 |
| C7 | -0.172 | 1.382 | 0.823 |
| C8 | -0.167 | 2.648 | 1.266 |
| C9 | 0.504 | 3.754 | 0.540 |
| Cl10 | 1.841 | 4.451 | 1.526 |
| H11 | 1.050 | -3.385 | -3.209 |
| H12 | 1.632 | -2.271 | -1.948 |
| H13 | 0.126 | -1.911 | -2.829 |
| H14 | -0.998 | -3.497 | 0.240 |
| H15 | 0.234 | -0.866 | -0.775 |
| H16 | -1.599 | -1.903 | 1.899 |
| H17 | -1.337 | 0.555 | 2.440 |
| H18 | 0.351 | 1.160 | -0.100 |
| H19 | -0.669 | 2.903 | 2.193 |
| H20 | -0.166 | 4.584 | 0.341 |
| H21 | 0.949 | 3.412 | -0.389 |

Relaxed:
| atom | x (Å) | y (Å) | z (Å) |
| --- | --- | --- | --- |
| C1 | 0.750 | -2.708 | -2.418 |
| O2 | 0.018 | -3.485 | -1.487 |
| C3 | -0.455 | -2.827 | -0.411 |
| C4 | -0.314 | -1.523 | -0.116 |
| C5 | -0.899 | -0.983 | 1.093 |
| C6 | -0.843 | 0.299 | 1.512 |
| C7 | -0.172 | 1.382 | 0.823 |
| C8 | -0.167 | 2.648 | 1.266 |
| C9 | 0.504 | 3.754 | 0.540 |
| Cl10 | 1.841 | 4.451 | 1.526 |
| H11 | 1.050 | -3.385 | -3.209 |
| H12 | 1.632 | -2.271 | -1.948 |
| H13 | 0.126 | -1.911 | -2.829 |
| H14 | -0.998 | -3.497 | 0.240 |
| H15 | 0.234 | -0.866 | -0.775 |
| H16 | -1.437 | -1.691 | 1.714 |
| H17 | -1.337 | 0.555 | 2.440 |
| H18 | 0.351 | 1.160 | -0.100 |
| H19 | -0.669 | 2.903 | 2.193 |
| H20 | -0.166 | 4.584 | 0.341 |
| H21 | 0.949 | 3.412 | -0.389 |

**CC(=O)[C@@H]1CC[C@@H](CCl)CC1**

Relaxed:
| atom | x (Å) | y (Å) | z (Å) |
| --- | --- | --- | --- |
| C1 | -0.107 | 3.367 | -1.245 |
| C2 | -0.995 | 2.189 | -0.923 |
| O3 | -2.198 | 2.314 | -0.838 |
| C4 | -0.315 | 0.853 | -0.689 |
| C5 | -1.312 | -0.297 | -0.682 |
| C6 | -0.618 | -1.629 | -0.420 |
| C7 | 0.156 | -1.601 | 0.898 |
| C8 | 0.824 | -2.943 | 1.115 |
| Cl9 | 1.600 | -3.064 | 2.724 |
| C10 | 1.157 | -0.452 | 0.894 |
| C11 | 0.476 | 0.885 | 0.626 |
| H12 | 0.608 | 3.109 | -2.027 |
| H13 | 0.467 | 3.648 | -0.361 |
| H14 | -0.717 | 4.209 | -1.554 |
| H15 | 0.406 | 0.706 | -1.504 |
| H16 | -1.853 | -0.326 | -1.628 |
| H17 | -2.057 | -0.108 | 0.093 |
| H18 | -1.352 | -2.436 | -0.406 |
| H19 | 0.080 | -1.847 | -1.236 |
| H20 | -0.558 | -1.441 | 1.713 |
| H21 | 0.103 | -3.756 | 1.065 |
| H22 | 1.608 | -3.116 | 0.380 |
| H23 | 1.691 | -0.417 | 1.843 |
| H24 | 1.902 | -0.641 | 0.113 |
| H25 | -0.217 | 1.111 | 1.443 |
| H26 | 1.222 | 1.680 | 0.608 |

107.6 kcal/mol higher:
| atom | x (Å) | y (Å) | z (Å) |
| --- | --- | --- | --- |
| C1 | -0.099 | 3.356 | -1.217 |
| C2 | -0.961 | 2.199 | -0.874 |
| O3 | -2.206 | 2.196 | -0.643 |
| C4 | -0.329 | 0.796 | -0.664 |
| C5 | -1.318 | -0.326 | -0.615 |
| C6 | -0.579 | -1.649 | -0.392 |
| C7 | 0.301 | -1.607 | 0.911 |
| C8 | 0.863 | -2.894 | 1.106 |
| Cl9 | 1.668 | -2.969 | 2.679 |
| C10 | 1.084 | -0.446 | 0.910 |
| C11 | 0.558 | 0.945 | 0.562 |
| H12 | 0.530 | 3.107 | -1.929 |
| H13 | 0.519 | 3.564 | -0.345 |
| H14 | -0.585 | 4.065 | -1.388 |
| H15 | 0.377 | 0.780 | -1.407 |
| H16 | -1.912 | -0.479 | -1.649 |
| H17 | -1.989 | -0.093 | 0.057 |
| H18 | -1.235 | -2.330 | -0.434 |
| H19 | -0.027 | -1.955 | -1.339 |
| H20 | -0.547 | -1.447 | 1.596 |
| H21 | 0.048 | -3.759 | 1.124 |
| H22 | 1.658 | -3.095 | 0.514 |
| H23 | 1.739 | -0.398 | 1.761 |
| H24 | 1.889 | -0.572 | 0.094 |
| H25 | -0.123 | 1.084 | 1.453 |
| H26 | 1.262 | 1.617 | 0.630 |

**O=c1cc(CCl)oc2ccccc12**

6.7 kcal/mol higher:
| atom | x (Å) | y (Å) | z (Å) |
| --- | --- | --- | --- |
| O1 | 1.004 | 2.101 | 1.892 |
| C2 | 0.852 | 1.164 | 1.124 |
| C3 | 1.948 | 0.319 | 0.667 |
| C4 | 1.734 | -0.707 | -0.175 |
| C5 | 2.800 | -1.611 | -0.683 |
| Cl6 | 3.109 | -1.311 | -2.417 |
| O7 | 0.521 | -1.052 | -0.657 |
| C8 | -0.564 | -0.302 | -0.294 |
| C9 | -1.787 | -0.689 | -0.835 |
| C10 | -2.996 | 0.005 | -0.532 |
| C11 | -2.840 | 1.124 | 0.369 |
| C12 | -1.621 | 1.497 | 0.896 |
| C13 | -0.460 | 0.784 | 0.570 |
| H14 | 2.949 | 0.536 | 1.008 |
| H15 | 2.498 | -2.650 | -0.593 |
| H16 | 3.727 | -1.438 | -0.150 |
| H17 | -1.826 | -1.537 | -1.503 |
| H18 | -3.874 | -0.264 | -0.912 |
| H19 | -3.733 | 1.676 | 0.623 |
| H20 | -1.521 | 2.337 | 1.569 |

Relaxed:
| atom | x (Å) | y (Å) | z (Å) |
| --- | --- | --- | --- |
| O1 | 1.004 | 2.101 | 1.892 |
| C2 | 0.852 | 1.164 | 1.124 |
| C3 | 1.948 | 0.319 | 0.667 |
| C4 | 1.734 | -0.707 | -0.175 |
| C5 | 2.800 | -1.611 | -0.683 |
| Cl6 | 3.109 | -1.311 | -2.417 |
| O7 | 0.521 | -1.052 | -0.657 |
| C8 | -0.564 | -0.302 | -0.294 |
| C9 | -1.787 | -0.689 | -0.835 |
| C10 | -2.919 | 0.028 | -0.499 |
| C11 | -2.840 | 1.124 | 0.369 |
| C12 | -1.621 | 1.497 | 0.896 |
| C13 | -0.460 | 0.784 | 0.570 |
| H14 | 2.949 | 0.536 | 1.008 |
| H15 | 2.498 | -2.650 | -0.593 |
| H16 | 3.727 | -1.438 | -0.150 |
| H17 | -1.826 | -1.537 | -1.503 |
| H18 | -3.874 | -0.264 | -0.912 |
| H19 | -3.733 | 1.676 | 0.623 |
| H20 | -1.521 | 2.337 | 1.569 |

**C[S@](=O)[C@H](C#N)c1ccccc1**

24.0 kcal/mol higher:
| atom | x (Å) | y (Å) | z (Å) |
| --- | --- | --- | --- |
| C1 | -0.537 | -3.419 | -0.503 |
| S2 | 0.571 | -2.019 | -0.309 |
| O3 | 1.106 | -2.101 | 1.065 |
| C4 | -0.768 | -0.718 | -0.224 |
| C5 | -1.513 | -0.740 | -1.472 |
| N6 | -2.061 | -0.801 | -2.489 |
| C7 | -0.127 | 0.607 | 0.085 |
| C8 | 0.237 | 0.880 | 1.403 |
| C9 | 0.875 | 2.074 | 1.713 |
| C10 | 1.153 | 2.998 | 0.711 |
| C11 | 0.794 | 2.723 | -0.603 |
| C12 | 0.159 | 1.529 | -0.919 |
| H13 | 0.097 | -4.302 | -0.514 |
| H14 | -1.206 | -3.453 | 0.355 |
| H15 | -1.084 | -3.337 | -1.439 |
| H16 | -1.407 | -1.046 | 0.598 |
| H17 | 0.035 | 0.151 | 2.176 |
| H18 | 1.156 | 2.281 | 2.736 |
| H19 | 1.645 | 3.929 | 0.955 |
| H20 | 1.006 | 3.439 | -1.385 |
| H21 | -0.210 | 1.260 | -2.249 |

Relaxed:
| atom | x (Å) | y (Å) | z (Å) |
| --- | --- | --- | --- |
| C1 | -0.537 | -3.419 | -0.503 |
| S2 | 0.571 | -2.019 | -0.309 |
| O3 | 1.106 | -2.101 | 1.065 |
| C4 | -0.768 | -0.718 | -0.224 |
| C5 | -1.513 | -0.740 | -1.472 |
| N6 | -2.061 | -0.801 | -2.489 |
| C7 | -0.127 | 0.607 | 0.085 |
| C8 | 0.237 | 0.880 | 1.403 |
| C9 | 0.875 | 2.074 | 1.713 |
| C10 | 1.153 | 2.998 | 0.711 |
| C11 | 0.794 | 2.723 | -0.603 |
| C12 | 0.159 | 1.529 | -0.919 |
| H13 | 0.097 | -4.302 | -0.514 |
| H14 | -1.206 | -3.453 | 0.355 |
| H15 | -1.084 | -3.337 | -1.439 |
| H16 | -1.407 | -1.046 | 0.598 |
| H17 | 0.035 | 0.151 | 2.176 |
| H18 | 1.156 | 2.281 | 2.736 |
| H19 | 1.645 | 3.929 | 0.955 |
| H20 | 1.006 | 3.439 | -1.385 |
| H21 | -0.126 | 1.322 | -1.943 |